# Electron affinities of radicals, calculated (gas phase, 298.15 K, ±0.5 kcal/mol)

radical	anion	electron affinity (kcal/mol)
CC1(C[NH])OCCO1	CC1(C[NH-])OCCO1	22.2
C=CCC=CC(=O)[CH]c1ccccc1	C=CCC=CC(=O)[CH-]c1ccccc1	51.4